**Acidities, calculated (isolated molecules, 298.15 K, ±0.02 eV)**

C#Cc1cccc(C(=O)OC)c1CN:

| ion formed | atom | deprotonation enthalpy (eV) |
| --- | --- | --- |
| [C-]#Cc1cccc(C(=O)OC)c1CN | C | 15.783 |

CN(C)C(N)C(=O)OCC(N)=O:

| ion formed | atom | deprotonation enthalpy (eV) |
| --- | --- | --- |
| CN(C)C(N)C(=O)OCC([NH-])=O | N | 15.106 |
| CN(C)[C-](N)C(=O)OCC(N)=O | C | 15.502 |
| CN(C)C([NH-])C(=O)OCC(N)=O | N | 15.608 |
| CN(C)C(N)C(=O)O[CH-]C(N)=O | C | 15.891 |

N#CCC(CN)C(=O)O:

| ion formed | atom | deprotonation enthalpy (eV) |
| --- | --- | --- |
| N#CCC(CN)C(=O)[O-] | O | 14.336 |
| N#CC[C-](CN)C(=O)O | C | 15.313 |
| N#C[CH-]C(CN)C(=O)O | C | 15.537 |

CN(C)c1nc(N)cc([N+](=O)[O-])n1:

| ion formed | atom | deprotonation enthalpy (eV) |
| --- | --- | --- |
| CN(C)c1nc([NH-])cc([N+](=O)[O-])n1 | N | 14.863 |

C=Cc1cccc2c(CNc3ncon3)cccc12:

| ion formed | atom | deprotonation enthalpy (eV) |
| --- | --- | --- |
| C=Cc1cccc2c(C[N-]c3ncon3)cccc12 | N | 15.246 |

FC(F)C1CCNCC1:

| ion formed | atom | deprotonation enthalpy (eV) |
| --- | --- | --- |
| FC(F)C1CC[N-]CC1 | N | 16.675 |

O=C(Cc1c(C(=O)O)ccc2nc(O)ncc12)c1ccccc1:

| ion formed | atom | deprotonation enthalpy (eV) |
| --- | --- | --- |
| O=C(Cc1c(C(=O)[O-])ccc2nc(O)ncc12)c1ccccc1 | O | 14.036 |
| O=C([CH-]c1c(C(=O)O)ccc2nc(O)ncc12)c1ccccc1 | C | 14.116 |
| O=C(Cc1c(C(=O)O)ccc2nc([O-])ncc12)c1ccccc1 | O | 14.292 |

OCCC(O)CCc1ccccc1:

| ion formed | atom | deprotonation enthalpy (eV) |
| --- | --- | --- |
| [O-]C(CCO)CCc1ccccc1 | O | 15.467 |
| [O-]CCC(O)CCc1ccccc1 | O | 15.474 |

O=CC1CCC(C(F)(F)F)C(Br)C1:

| ion formed | atom | deprotonation enthalpy (eV) |
| --- | --- | --- |
| O=C[C-]1CCC(C(F)(F)F)C(Br)C1 | C | 15.191 |